# Vibrations (computed, gas phase, harmonic)

## C/N=C(\Br)CC1CC1, C6H10BrN

Frequencies (harmonic, cm-1): 4, 44, 62, 120, 206, 244, 279, 368, 386, 442, 536, 625, 780, 813, 846, 898, 955, 970, 1020, 1054, 1079, 1092, 1111, 1143, 1168, 1179, 1203, 1227, 1269, 1325, 1421, 1438, 1469, 1478, 1488, 1509, 1520, 1765, 3036, 3051, 3107, 3108, 3144, 3148, 3149, 3180, 3231, 3244
Zero-point energy: 4.087 eV
Entropy at 298.15 K (vibrations below 60 cm^-1 counted as 60): 413.3 J/(mol K)
Rotational constants (GHz): 2.086, 0.853, 0.673

## C/N=C(/Br)CCOC, C5H10BrNO

Frequencies (harmonic, cm-1): 40, 67, 75, 102, 178, 224, 236, 244, 318, 336, 362, 448, 633, 650, 852, 919, 998, 1041, 1074, 1102, 1127, 1162, 1174, 1190, 1219, 1259, 1287, 1362, 1419, 1432, 1471, 1482, 1501, 1502, 1512, 1523, 1530, 1732, 2993, 3001, 3032, 3034, 3059, 3069, 3108, 3123, 3146, 3148
Zero-point energy: 4.060 eV
Entropy at 298.15 K (vibrations below 60 cm^-1 counted as 60): 426.6 J/(mol K)
Rotational constants (GHz): 1.737, 0.850, 0.657

## C/N=C(\Br)CCOC, C5H10BrNO

Frequencies (harmonic, cm-1): 11, 35, 61, 96, 187, 205, 232, 244, 311, 342, 435, 481, 535, 611, 850, 918, 992, 1045, 1098, 1112, 1116, 1173, 1180, 1189, 1217, 1261, 1290, 1368, 1423, 1438, 1461, 1481, 1488, 1501, 1509, 1511, 1529, 1774, 2991, 2998, 3033, 3037, 3053, 3062, 3110, 3125, 3144, 3149
Zero-point energy: 4.055 eV
Entropy at 298.15 K (vibrations below 60 cm^-1 counted as 60): 428.9 J/(mol K)
Rotational constants (GHz): 1.805, 0.864, 0.714

## C/N=C(/Br)CS(C)(=O)=O, C4H8BrNO2S

Frequencies (harmonic, cm-1): 36, 82, 111, 138, 202, 211, 230, 240, 315, 340, 363, 378, 444, 487, 558, 688, 713, 798, 898, 962, 976, 1000, 1078, 1123, 1149, 1171, 1213, 1265, 1358, 1384, 1432, 1451, 1456, 1460, 1482, 1515, 1724, 3042, 3063, 3076, 3124, 3144, 3155, 3169, 3182
Zero-point energy: 3.434 eV
Entropy at 298.15 K (vibrations below 60 cm^-1 counted as 60): 433.0 J/(mol K)
Rotational constants (GHz): 1.445, 0.665, 0.514

## C/N=C(\Br)Cc1ccc(C)cc1, C10H12BrN

Frequencies (harmonic, cm-1): 5, 16, 26, 37, 53, 131, 210, 229, 257, 304, 346, 383, 413, 433, 456, 495, 546, 633, 651, 722, 769, 825, 852, 854, 909, 960, 985, 1001, 1020, 1042, 1065, 1097, 1128, 1133, 1165, 1203, 1212, 1227, 1244, 1316, 1333, 1353, 1418, 1441, 1445, 1473, 1495, 1496, 1502, 1503, 1556, 1626, 1666, 1766, 3038, 3040, 3062, 3106, 3119, 3120, 3128, 3132, 3167, 3171, 3183, 3188
Zero-point energy: 5.324 eV
Entropy at 298.15 K (vibrations below 60 cm^-1 counted as 60): 483.0 J/(mol K)
Rotational constants (GHz): 1.310, 0.362, 0.325